**Computed bond dissociation enthalpy by substituent (isolated molecules, 298.15 K, ±0.03 eV)**

substituent	molecule	product	bond dissociation enthalpy (eV)
cyano	N#CCC(O)COS(=O)(=O)O	N#CC[CH]COS(=O)(=O)O + [OH]	4.249
trifluoromethyl	O=S(=O)(O)OCC(O)CC(F)(F)F	O=S(=O)(O)OC[CH]CC(F)(F)F + [OH]	4.256
chloro	O=S(=O)(O)OCC(O)CCl	O=S(=O)(O)OC[CH]CCl + [OH]	4.256
fluoro	O=S(=O)(O)OCC(O)CF	O=S(=O)(O)OC[CH]CF + [OH]	4.265
H	CC(O)COS(=O)(=O)O	C[CH]COS(=O)(=O)O + [OH]	4.338
cyclopropyl	O=S(=O)(O)OCC(O)CC1CC1	O=S(=O)(O)OC[CH]CC1CC1 + [OH]	4.358
vinyl	C=CCC(O)COS(=O)(=O)O	C=CC[CH]COS(=O)(=O)O + [OH]	4.389

substituent	molecule	product	bond dissociation enthalpy (eV)
dimethylamino	CC(=O)CNS(=O)(=O)c1cccc(N(C)C)c1	[CH2]C(C)=O + CN(C)c1cccc(S([NH])(=O)=O)c1	3.678
bromo	CC(=O)CNS(=O)(=O)c1cccc(Br)c1	[CH2]C(C)=O + [NH]S(=O)(=O)c1cccc(Br)c1	3.692
amino	CC(=O)CNS(=O)(=O)c1cccc(N)c1	[CH2]C(C)=O + [NH]S(=O)(=O)c1cccc(N)c1	3.694
methoxy	COc1cccc(S(=O)(=O)NCC(C)=O)c1	COc1cccc(S([NH])(=O)=O)c1 + [CH2]C(C)=O	3.698
fluoro	CC(=O)CNS(=O)(=O)c1cccc(F)c1	[CH2]C(C)=O + [NH]S(=O)(=O)c1cccc(F)c1	3.699
methylthio	CSc1cccc(S(=O)(=O)NCC(C)=O)c1	CSc1cccc(S([NH])(=O)=O)c1 + [CH2]C(C)=O	3.701
carbamoyl	CC(=O)CNS(=O)(=O)c1cccc(C(N)=O)c1	[CH2]C(C)=O + [NH]S(=O)(=O)c1cccc(C(N)=O)c1	3.711
ethynyl	C#Cc1cccc(S(=O)(=O)NCC(C)=O)c1	C#Cc1cccc(S([NH])(=O)=O)c1 + [CH2]C(C)=O	3.713
chloro	CC(=O)CNS(=O)(=O)c1cccc(Cl)c1	[CH2]C(C)=O + [NH]S(=O)(=O)c1cccc(Cl)c1	3.715
acetyl	CC(=O)CNS(=O)(=O)c1cccc(C(C)=O)c1	[CH2]C(C)=O + CC(=O)c1cccc(S([NH])(=O)=O)c1	3.723
methoxycarbonyl	COC(=O)c1cccc(S(=O)(=O)NCC(C)=O)c1	COC(=O)c1cccc(S([NH])(=O)=O)c1 + [CH2]C(C)=O	3.728
cyano	CC(=O)CNS(=O)(=O)c1cccc(C#N)c1	[CH2]C(C)=O + N#Cc1cccc(S([NH])(=O)=O)c1	3.730
nitro	CC(=O)CNS(=O)(=O)c1cccc([N+](=O)[O-])c1	[CH2]C(C)=O + [NH]S(=O)(=O)c1cccc([N+](=O)[O-])c1	3.750
acetamido	CC(=O)CNS(=O)(=O)c1cccc(NC(C)=O)c1	[CH2]C(C)=O + CC(=O)Nc1cccc(S([NH])(=O)=O)c1	3.768
hydroxy	CC(=O)CNS(=O)(=O)c1cccc(O)c1	[CH2]C(C)=O + [NH]S(=O)(=O)c1cccc(O)c1	3.783
isopropyl	CC(=O)CNS(=O)(=O)c1cccc(C(C)C)c1	[CH2]C(C)=O + CC(C)c1cccc(S([NH])(=O)=O)c1	3.794
vinyl	C=Cc1cccc(S(=O)(=O)NCC(C)=O)c1	C=Cc1cccc(S([NH])(=O)=O)c1 + [CH2]C(C)=O	3.806
mercapto	CC(=O)CNS(=O)(=O)c1cccc(S)c1	[CH2]C(C)=O + [NH]S(=O)(=O)c1cccc(S)c1	3.810
formyl	CC(=O)CNS(=O)(=O)c1cccc(C=O)c1	[CH2]C(C)=O + [NH]S(=O)(=O)c1cccc(C=O)c1	3.811
acetoxy	CC(=O)CNS(=O)(=O)c1cccc(OC(C)=O)c1	[CH2]C(C)=O + CC(=O)Oc1cccc(S([NH])(=O)=O)c1	3.813